## Computed vibrations (gas phase, harmonic)

### C#CCCC(=O)O[C@@H](C)COC, C9H14O3

Frequencies (harmonic, cm-1): 31, 37, 77, 81, 89, 122, 144, 176, 195, 219, 242, 277, 314, 333, 390, 435, 466, 512, 539, 587, 645, 652, 720, 786, 857, 904, 935, 960, 975, 994, 1044, 1083, 1118, 1144, 1170, 1190, 1194, 1196, 1213, 1243, 1317, 1321, 1328, 1348, 1383, 1418, 1424, 1429, 1468, 1478, 1486, 1491, 1499, 1501, 1508, 1522, 1790, 2178, 2993, 3006, 3048, 3064, 3072, 3084, 3087, 3100, 3108, 3120, 3130, 3139, 3145, 3464
Zero-point energy: 136.9 kcal/mol
Entropy at 298.15 K (vibrations below 60 cm^-1 counted as 60): 495.8 J/(mol K)
Rotational constants (GHz): 1.686, 0.425, 0.378

### O=C(/C=C\[C@@H](O)c1ccco1)CCl, C9H9ClO3

Frequencies (harmonic, cm-1): 24, 37, 51, 82, 106, 146, 170, 207, 274, 322, 345, 435, 452, 481, 582, 601, 610, 645, 700, 742, 749, 806, 822, 836, 869, 883, 898, 940, 968, 1001, 1020, 1033, 1096, 1120, 1142, 1176, 1236, 1237, 1240, 1247, 1283, 1285, 1333, 1409, 1435, 1454, 1466, 1556, 1656, 1660, 1730, 3001, 3084, 3170, 3173, 3192, 3262, 3284, 3294, 3749
Zero-point energy: 104.1 kcal/mol
Entropy at 298.15 K (vibrations below 60 cm^-1 counted as 60): 471.7 J/(mol K)
Rotational constants (GHz): 1.720, 0.297, 0.263

### N#C[C@H]1C=C[C@@H](c2ccc(Cl)cc2)C=C1, C13H10ClN

Frequencies (harmonic, cm-1): 17, 27, 67, 106, 150, 177, 212, 239, 324, 336, 368, 412, 417, 430, 526, 547, 566, 569, 586, 641, 678, 730, 749, 754, 841, 845, 865, 894, 923, 951, 962, 984, 996, 1000, 1022, 1031, 1036, 1115, 1120, 1122, 1187, 1197, 1217, 1225, 1258, 1302, 1315, 1332, 1347, 1356, 1399, 1435, 1445, 1529, 1622, 1644, 1690, 1736, 2287, 3012, 3016, 3166, 3167, 3176, 3177, 3189, 3190, 3212, 3213
Zero-point energy: 120.6 kcal/mol
Entropy at 298.15 K (vibrations below 60 cm^-1 counted as 60): 471.5 J/(mol K)
Rotational constants (GHz): 1.247, 0.253, 0.228

### N#C[C@H]1C=C[C@H](c2ccc(Cl)cc2)C=C1, C13H10ClN

Frequencies (harmonic, cm-1): 20, 24, 56, 98, 126, 195, 198, 259, 320, 338, 367, 413, 420, 455, 484, 539, 554, 579, 615, 638, 674, 728, 748, 762, 841, 843, 863, 889, 926, 951, 962, 982, 990, 1002, 1025, 1032, 1036, 1117, 1120, 1121, 1186, 1196, 1218, 1226, 1259, 1305, 1314, 1331, 1347, 1354, 1399, 1435, 1445, 1529, 1622, 1644, 1689, 1735, 2288, 3010, 3013, 3166, 3167, 3177, 3178, 3189, 3190, 3211, 3212
Zero-point energy: 120.6 kcal/mol
Entropy at 298.15 K (vibrations below 60 cm^-1 counted as 60): 472.8 J/(mol K)
Rotational constants (GHz): 2.153, 0.205, 0.202